Calculated interaction energies of C=NCCCl and fluorobenzene (Fc1ccccc1), Cl···C (isolated molecules, molecules kept rigid in the shapes that they have in contact, zero with the same shapes far apart, ±0.1 kcal/mol)

distance (Å)	energy (kcal/mol)
3.32	-1.9
3.52	-3.6
3.72	-4.0
3.92	-3.8
4.12	-3.3
4.42	-2.5
4.72	-1.8
5.22	-1.0
5.72	-0.5
6.72	-0.1
7.72	0.0
9.72	0.0